**Conformers, computed (gas phase, atoms numbered as in the SMILES, hydrogens last, ±0.4 kJ/mol)**

OB(O)[C@H]1C=C[C@H](C(F)(F)F)C=C1

conformer: shape | ΔE (kJ/mol)
1: H14-O1-B2-O3 -180°; O1-B2-O3-H15 1°; O1-B2-C4-C5 -99°; C6-C7-C8-F9 -63° | 0.00
2: H14-O1-B2-O3 -180°; O1-B2-O3-H15 -179°; O1-B2-C4-C5 -99°; C6-C7-C8-F9 -63° | 11.34

OB(O)[C@H]1C=C[C@@H]([C@@H]2CO2)C=C1

1: H13-O1-B2-O3 179°; O1-B2-O3-H14 1°; O1-B2-C4-C5 -100°; C6-C7-C8-C9 -94° | 0.00
2: H13-O1-B2-O3 -1°; O1-B2-O3-H14 180°; O1-B2-C4-C5 163°; C6-C7-C8-C9 28° | 4.06
3: H13-O1-B2-O3 -180°; O1-B2-O3-H14 1°; O1-B2-C4-C5 117°; C6-C7-C8-C9 -92° | 11.22
4: H13-O1-B2-O3 1°; O1-B2-O3-H14 -2°; O1-B2-C4-C5 -30°; C6-C7-C8-C9 -93° | 19.46

OB(O)[C@H]1C=C[C@@H](CCl)C=C1

1: H12-O1-B2-O3 0°; O1-B2-O3-H13 180°; O1-B2-C4-C5 119°; C6-C7-C8-Cl9 63° | 0.00
2: H12-O1-B2-O3 -179°; O1-B2-O3-H13 -1°; O1-B2-C4-C5 93°; C6-C7-C8-Cl9 -172° | 15.23
3: H12-O1-B2-O3 -179°; O1-B2-O3-H13 180°; O1-B2-C4-C5 -23°; C6-C7-C8-Cl9 -172° | 17.53
4: H12-O1-B2-O3 -1°; O1-B2-O3-H13 0°; O1-B2-C4-C5 143°; C6-C7-C8-Cl9 -64° | 23.97
5: H12-O1-B2-O3 -2°; O1-B2-O3-H13 2°; O1-B2-C4-C5 -156°; C6-C7-C8-Cl9 62° | 25.24

OB(O)[C@H]1C=C[C@H](CCl)C=C1

1: H12-O1-B2-O3 179°; O1-B2-O3-H13 -1°; O1-B2-C4-C5 -24°; C6-C7-C8-Cl9 65° | 0.00
2: H12-O1-B2-O3 -1°; O1-B2-O3-H13 -180°; O1-B2-C4-C5 158°; C6-C7-C8-Cl9 -63° | 3.37
3: H12-O1-B2-O3 179°; O1-B2-O3-H13 -179°; O1-B2-C4-C5 -94°; C6-C7-C8-Cl9 171° | 11.24